# Electron affinities of radicals (computed, gas phase, 298.15 K, machine-learned potential, ±0.5 kcal/mol)

radical,anion,electron affinity (kcal/mol)
Cc1c[nH]nc1CC1CCc2ncccc2CC1NC[N]O,Cc1c[nH]nc1CC1CCc2ncccc2CC1NC[N-]O,19.9
Cc1c[nH]nc1CC1CCc2ncccc2CC1NCN[O],Cc1c[nH]nc1CC1CCc2ncccc2CC1NCN[O-],25.3
CS(=O)(=O)c1nc(C[NH])c[nH]1,CS(=O)(=O)c1nc(C[NH-])c[nH]1,28.7
Cc1c[nH]nc1CC1CCc2ncccc2CC1[N]CNO,Cc1c[nH]nc1CC1CCc2ncccc2CC1[N-]CNO,39.3
CC1CCC=C1CC[O],CC1CCC=C1CC[O-],47.5
[NH]C=CC=CC(N)=O,[NH-]C=CC=CC(N)=O,49.3
[CH2]C(=O)c1nc2ccc(C(C)(C)C)cc2[nH]1,[CH2-]C(=O)c1nc2ccc(C(C)(C)C)cc2[nH]1,55.9
[CH2]S(=O)(=O)c1nc(CN)c[nH]1,[CH2-]S(=O)(=O)c1nc(CN)c[nH]1,61.1
[NH]C(=O)C=CC=CN,[NH-]C(=O)C=CC=CN,63.0
CN(C)C[N]C(=O)OCCc1ccccc1,CN(C)C[N-]C(=O)OCCc1ccccc1,67.3
NC(=O)[CH]C(=O)C=CCCl,NC(=O)[CH-]C(=O)C=CCCl,72.0
[NH]C(=O)C1CCCCC1Br,[NH-]C(=O)C1CCCCC1Br,73.6
[NH]C(=O)CC(=O)C=CCCl,[NH-]C(=O)CC(=O)C=CCCl,77.7
CC1=C[N]N=C1CC1CCc2ncccc2CC1NCNO,Cc1c[n-]nc1CC1CCc2ncccc2CC1NCNO,78.1
CC(=O)C1=Nc2ccc(C(C)(C)C)cc2[N]1,CC(=O)c1nc2ccc(C(C)(C)C)cc2[n-]1,80.2
CS(=O)(=O)C1=NC(CN)=C[N]1,CS(=O)(=O)c1nc(CN)c[n-]1,81.6
C[Si](C)(C)C1=C[N]N=N1,C[Si](C)(C)c1c[n-]nn1,82.1